Calculated bonds broken and formed (gas phase, 298.15 K, bond dissociation enthalpies in kcal/mol, ±0.5 kcal/mol)

[O-][N+]#Cc1cccs1 + hydrogen sulfide (S) → [O-][N+]#CS + thiophene (c1ccsc1): ΔH 10.6 kcal/mol
  broken: C-C in [O-][N+]#Cc1cccs1 114.8, S-H in hydrogen sulfide (S) 90.9
  formed: C-S in [O-][N+]#CS 77.2, C-H in thiophene (c1ccsc1) 117.9